Computed positions (Å), relaxed molecules. Atoms in the order of the SMILES, hydrogens last

atom	x (Å)	y (Å)	z (Å)
C1	-0.635	-2.528	2.497
C2	0.076	-1.442	1.830
C3	0.657	-0.544	1.275
C4	1.367	0.546	0.601
C5	0.680	1.009	-0.607
C6	0.118	1.400	-1.608
Si7	-0.738	1.979	-3.102
H8	-1.305	-3.031	1.802
H9	0.065	-3.264	2.888
H10	-1.228	-2.148	3.327
H11	1.482	1.387	1.287
H12	2.373	0.219	0.334
H13	-2.022	2.595	-2.728
H14	0.098	2.976	-3.793
H15	-0.986	0.842	-4.004

Bonds of each atom but hydrogen, with their lengths:
C1: C2 1.459, H8 1.089, H9 1.088, H10 1.089
C2: C1 1.459, C3 1.205
C3: C2 1.205, C4 1.465
C4: C3 1.465, C5 1.465, H11 1.091, H12 1.091
C5: C4 1.465, C6 1.213
C6: C5 1.213, Si7 1.817
Si7: C6 1.817, H13 1.472, H14 1.473, H15 1.472

Triple bonds: C2#C3, C5#C6

SMILES: CC#CCC#C[SiH3]

atom	x (Å)	y (Å)	z (Å)
C1	-0.395	1.115	4.412
C2	-0.190	0.839	3.254
C3	0.069	0.544	1.886
C4	-0.256	-0.656	1.376
O5	-0.080	-1.084	0.111
C6	0.561	-0.172	-0.790
C7	0.965	-0.922	-2.022
C8	0.664	-2.193	-2.283
B9	-0.427	1.008	-1.213
O10	-1.774	0.873	-1.134
O11	0.123	2.141	-1.713
H12	-0.578	1.352	5.430
H13	0.532	1.317	1.290
H14	-0.720	-1.417	1.986
H15	1.462	0.228	-0.315
H16	1.525	-0.333	-2.738
H17	0.983	-2.652	-3.207
H18	0.107	-2.795	-1.581
H19	-2.031	0.030	-0.754
H20	-0.541	2.774	-1.998

Bonds of each atom but hydrogen, with their lengths:
C1: C2 1.208, H12 1.061
C2: C1 1.208, C3 1.423
C3: C2 1.423, C4 1.344, H13 1.080
C4: C3 1.344, O5 1.347, H14 1.080
O5: C4 1.347, C6 1.433
C6: O5 1.433, C7 1.498, B9 1.596, H15 1.094
C7: C6 1.498, C8 1.332, H16 1.083
C8: C7 1.332, H17 1.080, H18 1.080
B9: C6 1.596, O10 1.356, O11 1.355
O10: B9 1.356, H19 0.960
O11: B9 1.355, H20 0.961

Double bonds: C3=C4, C7=C8
Triple bond: C1#C2

C6 [C@@H]: H15, C7, B9 clockwise seen from O5
C3=C4 E: C2 and O5 on opposite sides

SMILES: C#C/C=C/O[C@@H](C=C)B(O)O